Calculated conformers (gas phase, atoms numbered as in the SMILES, hydrogens last, ±0.1 kcal/mol)

**COC(=O)[P@@H]CC(C)(C)C**

conformer	shape	ΔE (kcal/mol)
1	C1-O2-C3-O4 0°; O2-C3-P5-C6 -159°; C3-P5-C6-C7 -106°; P5-C6-C7-C8 -65°	0.00
2	C1-O2-C3-O4 1°; O2-C3-P5-C6 -145°; C3-P5-C6-C7 80°; P5-C6-C7-C8 67°	0.02
3	C1-O2-C3-O4 0°; O2-C3-P5-C6 -148°; C3-P5-C6-C7 -172°; P5-C6-C7-C8 64°	0.20
4	C1-O2-C3-O4 2°; O2-C3-P5-C6 46°; C3-P5-C6-C7 72°; P5-C6-C7-C8 67°	0.99
5	C1-O2-C3-O4 -1°; O2-C3-P5-C6 46°; C3-P5-C6-C7 -177°; P5-C6-C7-C8 -57°	1.12

**CNC1(NC)C[C@@H]2[C@@H](O1)[C@H](O)C[C@H]2C**

conformer	shape	ΔE (kcal/mol)
1	C1-N2-C3-N4 175°; N2-C3-N4-C5 -174°; C8-C10-O11-H28 68°	0.00
2	C1-N2-C3-N4 64°; N2-C3-N4-C5 176°; C8-C10-O11-H28 68°	0.09
3	C1-N2-C3-N4 -52°; N2-C3-N4-C5 -62°; C8-C10-O11-H28 66°	0.13
4	C1-N2-C3-N4 61°; N2-C3-N4-C5 60°; C8-C10-O11-H28 67°	0.16
5	C1-N2-C3-N4 -56°; N2-C3-N4-C5 -175°; C8-C10-O11-H28 66°	0.33

**CNC1(NC)C[C@@H]2[C@H](O1)[C@@H](O)C[C@@H]2C**

conformer	shape	ΔE (kcal/mol)
1	C1-N2-C3-N4 173°; N2-C3-N4-C5 -62°; C8-C10-O11-H28 174°	0.00
2	C1-N2-C3-N4 173°; N2-C3-N4-C5 74°; C8-C10-O11-H28 -67°	0.69
3	C1-N2-C3-N4 58°; N2-C3-N4-C5 66°; C8-C10-O11-H28 -65°	0.81
4	C1-N2-C3-N4 172°; N2-C3-N4-C5 74°; C8-C10-O11-H28 175°	1.01
5	C1-N2-C3-N4 -53°; N2-C3-N4-C5 -53°; C8-C10-O11-H28 172°	1.41